# Reaction energies (computed, isolated molecules, 298.15 K, ±0.8 kcal/mol)

reaction: heat of reaction (kcal/mol), Gibbs energy of reaction (kcal/mol)
ClC1(c2ccccc2-c2ccccc2)CC1 + hydrogen chloride (Cl) → c1ccc(-c2ccccc2C2CC2)cc1 + chlorine (ClCl): 29.6, 28.7
O=[N+]([O-])c1ccc(-c2ccccc2C2CC2)cc1 + water (O) → c1ccc(-c2ccccc2C2CC2)cc1 + nitric acid (O[N+](=O)[O-]): 31.0, 29.5
Clc1ccc(C2CC2)c(-c2ccccc2)c1 + hydrogen chloride (Cl) → c1ccc(-c2ccccc2C2CC2)cc1 + chlorine (ClCl): 29.6, 29.2
CCCc1ccccc1-c1ccccc1 → c1ccc(-c2ccccc2C2CC2)cc1 + hydrogen ([H][H]): 36.2, 28.6
CC(C)c1ccccc1-c1ccccc1 → c1ccc(-c2ccccc2C2CC2)cc1 + hydrogen ([H][H]): 36.1, 28.1
O=[N+]([O-])c1ccccc1-c1ccccc1C1CC1 + water (O) → c1ccc(-c2ccccc2C2CC2)cc1 + nitric acid (O[N+](=O)[O-]): 28.3, 26.4
ClC1CC1c1ccccc1-c1ccccc1 + hydrogen chloride (Cl) → c1ccc(-c2ccccc2C2CC2)cc1 + chlorine (ClCl): 28.9, 28.2
Clc1cccc(C2CC2)c1-c1ccccc1 + hydrogen chloride (Cl) → c1ccc(-c2ccccc2C2CC2)cc1 + chlorine (ClCl): 28.5, 28.2
O=[N+]([O-])c1cccc(C2CC2)c1C1CC1 + water (O) → c1ccc(C2CC2)c(C2CC2)c1 + nitric acid (O[N+](=O)[O-]): 28.2, 26.4
CCCc1ccccc1C1CC1 → c1ccc(C2CC2)c(C2CC2)c1 + hydrogen ([H][H]): 36.4, 28.8
Clc1ccc(C2CC2)c(C2CC2)c1 + hydrogen chloride (Cl) → c1ccc(C2CC2)c(C2CC2)c1 + chlorine (ClCl): 29.9, 29.4
CC(C)c1ccccc1C1CC1 → c1ccc(C2CC2)c(C2CC2)c1 + hydrogen ([H][H]): 36.6, 28.6
Clc1cccc(C2CC2)c1C1CC1 + hydrogen chloride (Cl) → c1ccc(C2CC2)c(C2CC2)c1 + chlorine (ClCl): 28.3, 27.6
O=[N+]([O-])c1ccc(C2CC2)c(C2CC2)c1 + water (O) → c1ccc(C2CC2)c(C2CC2)c1 + nitric acid (O[N+](=O)[O-]): 32.1, 30.9
ClC1CC1c1ccccc1C1CC1 + hydrogen chloride (Cl) → c1ccc(C2CC2)c(C2CC2)c1 + chlorine (ClCl): 29.6, 29.0
ClC1(c2ccccc2C2CC2)CC1 + hydrogen chloride (Cl) → c1ccc(C2CC2)c(C2CC2)c1 + chlorine (ClCl): 29.6, 28.8
Clc1cccc(Cc2ccccc2C2CC2)c1 + hydrogen chloride (Cl) → c1ccc(Cc2ccccc2C2CC2)cc1 + chlorine (ClCl): 29.8, 29.0
ClC1CC1c1ccccc1Cc1ccccc1 + hydrogen chloride (Cl) → c1ccc(Cc2ccccc2C2CC2)cc1 + chlorine (ClCl): 29.3, 28.5
ClC(c1ccccc1)c1ccccc1C1CC1 + hydrogen chloride (Cl) → c1ccc(Cc2ccccc2C2CC2)cc1 + chlorine (ClCl): 28.1, 27.3
Clc1ccccc1Cc1ccccc1C1CC1 + hydrogen chloride (Cl) → c1ccc(Cc2ccccc2C2CC2)cc1 + chlorine (ClCl): 30.0, 29.1
toluene (Cc1ccccc1) + Cc1ccccc1C1CC1 → c1ccc(Cc2ccccc2C2CC2)cc1 + methane (C): -3.4, 0.2
CC(C)c1ccccc1Cc1ccccc1 → c1ccc(Cc2ccccc2C2CC2)cc1 + hydrogen ([H][H]): 36.3, 28.3
O=[N+]([O-])c1cccc(Cc2ccccc2C2CC2)c1 + water (O) → c1ccc(Cc2ccccc2C2CC2)cc1 + nitric acid (O[N+](=O)[O-]): 31.1, 29.2
CCCc1ccccc1Cc1ccccc1 → c1ccc(Cc2ccccc2C2CC2)cc1 + hydrogen ([H][H]): 35.6, 27.9
C#Cc1cc(C)ccc1C(C)(C)C + hydrogen cyanide (C#N) → C#Cc1cc(C#N)ccc1C(C)(C)C + methane (C): -8.6, -7.5
C=Cc1cc(C#N)ccc1C(C)(C)C → C#Cc1cc(C#N)ccc1C(C)(C)C + hydrogen ([H][H]): 38.0, 29.1
C#Cc1cc(C#N)cc([N+](=O)[O-])c1C(C)(C)C + water (O) → C#Cc1cc(C#N)ccc1C(C)(C)C + nitric acid (O[N+](=O)[O-]): 17.6, 16.0
acetylene (C#C) + Cc1cc(C#N)ccc1C(C)(C)C → C#Cc1cc(C#N)ccc1C(C)(C)C + methane (C): -10.6, -10.4
C#Cc1cc(C#N)c(Cl)cc1C(C)(C)C + hydrogen chloride (Cl) → C#Cc1cc(C#N)ccc1C(C)(C)C + chlorine (ClCl): 27.6, 27.0
C#Cc1cc(C#N)ccc1C(C)(C)CCl + hydrogen chloride (Cl) → C#Cc1cc(C#N)ccc1C(C)(C)C + chlorine (ClCl): 28.6, 27.8
C#Cc1c(C(C)(C)C)ccc(C#N)c1[N+](=O)[O-] + water (O) → C#Cc1cc(C#N)ccc1C(C)(C)C + nitric acid (O[N+](=O)[O-]): 20.3, 19.3
C#Cc1cc(C(N)=O)ccc1C(C)(C)C → C#Cc1cc(C#N)ccc1C(C)(C)C + water (O): 17.9, 6.4
C#Cc1cc(C(=O)O)ccc1C=O + hydrogen ([H][H]) → C#Cc1cc(C(=O)O)ccc1CO: -16.7, -7.9
C#Cc1c(CO)ccc(C(=O)O)c1Cl + hydrogen chloride (Cl) → C#Cc1cc(C(=O)O)ccc1CO + chlorine (ClCl): 22.4, 22.1
C=Cc1cc(C(=O)O)ccc1CO → C#Cc1cc(C(=O)O)ccc1CO + hydrogen ([H][H]): 39.7, 30.9
C#Cc1cc(C(=O)OC)ccc1CO + water (O) → C#Cc1cc(C(=O)O)ccc1CO + methanol (CO): 4.7, 3.9
C#Cc1cc(C(=O)O)ccc1C(O)Cl + hydrogen chloride (Cl) → C#Cc1cc(C(=O)O)ccc1CO + chlorine (ClCl): 31.9, 31.3
C#Cc1cc(C(=O)O)ccc1C + methanol (CO) → C#Cc1cc(C(=O)O)ccc1CO + methane (C): -4.2, -1.7
C#Cc1c(CO)ccc(C(=O)O)c1[N+](=O)[O-] + water (O) → C#Cc1cc(C(=O)O)ccc1CO + nitric acid (O[N+](=O)[O-]): 20.2, 19.0
C#Cc1cc(C(=O)NC)ccc1CO + water (O) → C#Cc1cc(C(=O)O)ccc1CO + methylamine (CN): 5.4, 5.1
C#Cc1cc(C(=O)OC)ccc1Cc1ccccc1 + water (O) → C#Cc1cc(C(=O)O)ccc1Cc1ccccc1 + methanol (CO): 4.8, 3.1
C#Cc1cc(C(=O)O)cc([N+](=O)[O-])c1Cc1ccccc1 + water (O) → C#Cc1cc(C(=O)O)ccc1Cc1ccccc1 + nitric acid (O[N+](=O)[O-]): 25.8, 23.7
C#Cc1cc(C(=O)O)ccc1Cc1cccc([N+](=O)[O-])c1 + water (O) → C#Cc1cc(C(=O)O)ccc1Cc1ccccc1 + nitric acid (O[N+](=O)[O-]): 30.9, 28.7
C#Cc1cc(C(=O)O)cc(Cl)c1Cc1ccccc1 + hydrogen chloride (Cl) → C#Cc1cc(C(=O)O)ccc1Cc1ccccc1 + chlorine (ClCl): 28.3, 27.3
C#Cc1cc(C(=O)O)ccc1Cc1ccc(Cl)cc1 + hydrogen chloride (Cl) → C#Cc1cc(C(=O)O)ccc1Cc1ccccc1 + chlorine (ClCl): 29.2, 28.2
C#Cc1cc(C)ccc1Cc1ccccc1 + formic acid (O=CO) → C#Cc1cc(C(=O)O)ccc1Cc1ccccc1 + methane (C): -10.1, -7.4
C#Cc1ccccc1Cc1ccccc1 + carbon dioxide (O=C=O) → C#Cc1cc(C(=O)O)ccc1Cc1ccccc1: 3.9, 14.8
C#Cc1cc(C(=O)O)ccc1C(Cl)c1ccccc1 + hydrogen chloride (Cl) → C#Cc1cc(C(=O)O)ccc1Cc1ccccc1 + chlorine (ClCl): 27.3, 26.3
C#Cc1c(F)ccc(N(C)C)c1[N+](=O)[O-] + water (O) → C#Cc1cc(N(C)C)ccc1F + nitric acid (O[N+](=O)[O-]): 22.0, 20.5
C=Cc1cc(N(C)C)ccc1F → C#Cc1cc(N(C)C)ccc1F + hydrogen ([H][H]): 41.5, 32.7
C#Cc1c(F)ccc(N(C)C)c1Cl + hydrogen chloride (Cl) → C#Cc1cc(N(C)C)ccc1F + chlorine (ClCl): 25.9, 24.7
C#Cc1cc(N(C)CCl)ccc1F + hydrogen chloride (Cl) → C#Cc1cc(N(C)C)ccc1F + chlorine (ClCl): 33.0, 32.3
C#Cc1cc(N(C)C)cc([N+](=O)[O-])c1F + water (O) → C#Cc1cc(N(C)C)ccc1F + nitric acid (O[N+](=O)[O-]): 23.8, 22.5
C#Cc1cc(N(C)C)c(Cl)cc1F + hydrogen chloride (Cl) → C#Cc1cc(N(C)C)ccc1F + chlorine (ClCl): 27.1, 26.1
acetylene (C#C) + Cc1cc(N(C)C)ccc1F → C#Cc1cc(N(C)C)ccc1F + methane (C): -6.5, -6.0
acetylene (C#C) + CC(=O)Nc1ccc(N(C)C)cc1C → C#Cc1cc(N(C)C)ccc1NC(C)=O + methane (C): -10.5, -10.5
C#Cc1cc(N(C)C)cc([N+](=O)[O-])c1NC(C)=O + water (O) → C#Cc1cc(N(C)C)ccc1NC(C)=O + nitric acid (O[N+](=O)[O-]): 25.2, 23.5
C#Cc1cc(N(C)C)ccc1NC=O + ethane (CC) → C#Cc1cc(N(C)C)ccc1NC(C)=O + methane (C): -8.6, -8.4
C#Cc1cc(N(C)C)ccc1NC(=O)CCl + hydrogen chloride (Cl) → C#Cc1cc(N(C)C)ccc1NC(C)=O + chlorine (ClCl): 26.9, 25.6
C=Cc1cc(N(C)C)ccc1NC(C)=O → C#Cc1cc(N(C)C)ccc1NC(C)=O + hydrogen ([H][H]): 37.5, 28.7
C#Cc1cc(N(C)C)ccc1N + acetic acid (CC(=O)O) → C#Cc1cc(N(C)C)ccc1NC(C)=O + water (O): -2.8, -1.5
C#Cc1cc(N(C)C)c([N+](=O)[O-])cc1NC(C)=O + water (O) → C#Cc1cc(N(C)C)ccc1NC(C)=O + nitric acid (O[N+](=O)[O-]): 24.0, 22.4